# Bonds broken and formed, computed (gas phase, 298.15 K, bond dissociation enthalpies in kJ/mol, ±2 kJ/mol)

CCSCC(C)C + N -> CC(C)CSCCN + [H][H]
Broken: C-H in CCSCC(C)C 420.0, N-H in N 448.6
Formed: C-N in CC(C)CSCCN 357.4, H-H in [H][H] 435.4
ΔH = 868.6 - 792.8 = 75.8 kJ/mol

C#CCNS(=O)(=O)CC#C + Cl -> C#CCl + C#CCNS(C)(=O)=O
Broken: C-C in C#CCNS(=O)(=O)CC#C 523.9, Cl-H in Cl 431.1
Formed: C-Cl in C#CCl 458.6, C-H in C#CCNS(C)(=O)=O 434.1
ΔH = 955.0 - 892.7 = 62.3 kJ/mol